Bonds broken and formed, computed (isolated molecules, 298.15 K, bond dissociation enthalpies in kJ/mol, ±2 kJ/mol)

CC(C)(C)CCCCl + N -> NCCl + CCC(C)(C)C
Broken: C-C in CC(C)(C)CCCCl 368, N-H in N 449
Formed: C-N in NCCl 372, C-H in CCC(C)(C)C 421
ΔH = 817 - 793 = 24 kJ/mol

CC(Cl)CCC#N + CCl -> CC(C)CCC#N + ClCl
Broken: C-Cl in CC(Cl)CCC#N 359, C-Cl in CCl 350
Formed: C-C in CC(C)CCC#N 371, Cl-Cl in ClCl 242
ΔH = 709 - 613 = 96 kJ/mol

CC(Cl)CCCN + CCl -> CC(C)Cl + NCCCCl
Broken: C-C in CC(Cl)CCCN 371, C-Cl in CCl 350
Formed: C-C in CC(C)Cl 371, C-Cl in NCCCCl 358
ΔH = 721 - 729 = -8 kJ/mol

CCC(Cl)C(F)(F)F + BrBr -> FC(F)(F)C(Cl)Br + CCBr
Broken: C-C in CCC(Cl)C(F)(F)F 376, Br-Br in BrBr 192
Formed: C-Br in FC(F)(F)C(Cl)Br 260, C-Br in CCBr 296
ΔH = 568 - 556 = 12 kJ/mol

CCC(Cl)C(F)F + O -> CCC(O)C(F)F + Cl
Broken: C-Cl in CCC(Cl)C(F)F 352, O-H in O 496
Formed: C-O in CCC(O)C(F)F 406, Cl-H in Cl 431
ΔH = 848 - 837 = 11 kJ/mol